## Conformers (calculated, gas phase, atoms numbered as in the SMILES, hydrogens last, machine-learned potential, ±0.4 kJ/mol)

### CC(C)(C)c1cscc1CO

conformer	shape	ΔE (kJ/mol)
1	C1-C2-C5-C6 -97°; C8-C9-C10-O11 118°; C9-C10-O11-H25 -56°	0.0
2	C1-C2-C5-C6 -130°; C8-C9-C10-O11 -14°; C9-C10-O11-H25 174°	3.4
3	C1-C2-C5-C6 -119°; C8-C9-C10-O11 -54°; C9-C10-O11-H25 -48°	4.1

### CC(C)(C)c1cscc1Cc1ccccc1

conformer	shape	ΔE (kJ/mol)
1	C1-C2-C5-C6 -110°; C8-C9-C10-C11 -91°; C9-C10-C11-C12 15°	0.0
2	C1-C2-C5-C6 -111°; C8-C9-C10-C11 18°; C9-C10-C11-C12 -102°	0.4
3	C1-C2-C5-C6 129°; C8-C9-C10-C11 12°; C9-C10-C11-C12 -93°	0.6
4	C1-C2-C5-C6 -140°; C8-C9-C10-C11 -109°; C9-C10-C11-C12 -141°	1.5

### CC(C)(C)c1cscc1F

conformer	shape	ΔE (kJ/mol)
1	C1-C2-C5-C6 0°	0.0
2	C1-C2-C5-C6 -179°	12.4

### CC(C)(C)c1cscc1S(C)(=O)=O

conformer	shape	ΔE (kJ/mol)
1	C1-C2-C5-C6 -108°; C8-C9-S10-C11 -94°	0.0
2	C1-C2-C5-C6 13°; C8-C9-S10-C11 18°	11.7
3	C1-C2-C5-C6 21°; C8-C9-S10-C11 120°	15.3